Computed vibrations (isolated molecules, harmonic)

**NC(=O)[C@@H]1C(=O)N[C@@H]1CO, C5H8N2O3**

Harmonic vibrations (cm^-1): 65, 75, 176, 198, 212, 251, 358, 389, 419, 432, 474, 503, 578, 647, 674, 683, 723, 781, 855, 918, 989, 1014, 1069, 1109, 1131, 1150, 1162, 1211, 1234, 1295, 1302, 1344, 1401, 1406, 1421, 1471, 1512, 1640, 1746, 1838, 3003, 3079, 3096, 3104, 3543, 3624, 3678, 3705
Zero-point energy: 89.6 kcal/mol
Entropy at 298.15 K (vibrations below 60 cm^-1 counted as 60): 398.4 J/(mol K)
Rotational constants (GHz): 1.822, 1.320, 0.828

**NC(=O)[C@@H]1C(=O)N[C@H]1CO, C5H8N2O3**

Harmonic vibrations (cm^-1): 51, 79, 122, 153, 188, 244, 279, 372, 392, 426, 454, 520, 567, 600, 633, 680, 715, 752, 870, 928, 949, 1016, 1039, 1089, 1125, 1134, 1170, 1189, 1223, 1244, 1298, 1358, 1376, 1389, 1422, 1429, 1510, 1640, 1768, 1843, 3017, 3094, 3108, 3114, 3558, 3604, 3706, 3817
Zero-point energy: 89.0 kcal/mol
Entropy at 298.15 K (vibrations below 60 cm^-1 counted as 60): 408.7 J/(mol K)
Rotational constants (GHz): 1.892, 1.100, 0.805

**NC(=O)[C@@H]1C(=O)N[C@@H]1Cl, C4H5ClN2O2**

Harmonic vibrations (cm^-1): 57, 78, 135, 178, 330, 348, 374, 400, 450, 513, 564, 629, 681, 705, 715, 813, 939, 963, 1012, 1072, 1127, 1168, 1188, 1284, 1295, 1318, 1376, 1392, 1639, 1778, 1859, 3104, 3155, 3568, 3617, 3716
Zero-point energy: 62.2 kcal/mol
Entropy at 298.15 K (vibrations below 60 cm^-1 counted as 60): 386.9 J/(mol K)
Rotational constants (GHz): 1.631, 1.500, 0.916

**NC(=O)[C@@H]1C(=O)N[C@@H]1c1cccs1, C8H8N2O2S**

Harmonic vibrations (cm^-1): 35, 56, 63, 73, 168, 183, 206, 323, 348, 371, 393, 427, 497, 515, 563, 586, 613, 644, 678, 693, 711, 714, 765, 816, 845, 866, 904, 918, 958, 995, 1061, 1064, 1101, 1125, 1154, 1194, 1228, 1249, 1285, 1286, 1346, 1379, 1388, 1413, 1483, 1585, 1636, 1769, 1841, 3088, 3103, 3212, 3227, 3256, 3560, 3611, 3716
Zero-point energy: 97.6 kcal/mol
Entropy at 298.15 K (vibrations below 60 cm^-1 counted as 60): 454.4 J/(mol K)
Rotational constants (GHz): 1.204, 0.591, 0.521

**NC(=O)[C@@H]1C(=O)N[C@H]1C(N)=O, C5H7N3O3**

Harmonic vibrations (cm^-1): 49, 60, 72, 114, 174, 196, 288, 343, 369, 385, 396, 423, 503, 545, 600, 622, 652, 680, 711, 727, 780, 892, 974, 1009, 1054, 1091, 1116, 1128, 1166, 1193, 1263, 1305, 1321, 1383, 1415, 1446, 1638, 1640, 1750, 1782, 1848, 3066, 3094, 3554, 3560, 3640, 3712, 3715
Zero-point energy: 85.0 kcal/mol
Entropy at 298.15 K (vibrations below 60 cm^-1 counted as 60): 431.3 J/(mol K)
Rotational constants (GHz): 1.607, 0.958, 0.631

**NC(=O)[C@@H]1NC(=O)[C@H]1N, C4H7N3O2**

Harmonic vibrations (cm^-1): 47, 62, 139, 222, 228, 283, 308, 330, 400, 413, 513, 558, 640, 696, 711, 761, 826, 926, 946, 992, 1076, 1108, 1157, 1175, 1208, 1228, 1288, 1314, 1367, 1427, 1439, 1634, 1668, 1778, 1859, 3054, 3086, 3508, 3593, 3596, 3633, 3730
Zero-point energy: 78.5 kcal/mol
Entropy at 298.15 K (vibrations below 60 cm^-1 counted as 60): 394.8 J/(mol K)
Rotational constants (GHz): 2.767, 1.256, 0.941